## Bonds broken and formed, calculated (isolated molecules, 298.15 K, bond dissociation enthalpies in kcal/mol, from a machine-learned potential, ±0.6 kcal/mol)

O=CCCc1ccc(C(F)(F)F)cc1 + BrBr (bromine) -> Br (hydrogen bromide) + O=CC(Br)Cc1ccc(C(F)(F)F)cc1: ΔH -10.3 kcal/mol
  broken: H-C in O=CCCc1ccc(C(F)(F)F)cc1 90.8, Br-Br in BrBr (bromine) 46.0
  formed: H-Br in Br (hydrogen bromide) 87.2, C-Br in O=CC(Br)Cc1ccc(C(F)(F)F)cc1 59.9